## Computed bonds broken and formed (gas phase, 298.15 K, bond dissociation enthalpies in kcal/mol, ±0.5 kcal/mol)

N=C(O)CC1CC1 + hydrogen peroxide (OO) -> hydroxycyclopropane (OC1CC1) + N=C(O)CO: ΔH -47.2 kcal/mol
  broken: C-C in N=C(O)CC1CC1 92.9, O-O in hydrogen peroxide (OO) 50.1
  formed: C-O in hydroxycyclopropane (OC1CC1) 102.7, C-O in N=C(O)CO 87.5